Calculated conformers of N#Cc1cccc(/C=C\CCl)c1 (isolated molecules, atoms numbered as in the SMILES, hydrogens last, ±0.1 kcal/mol)

conformer: shape | relative energy (kcal/mol)
1: C6-C7-C8-C9 41°; C8-C9-C10-Cl11 -104° | 0.00
2: C6-C7-C8-C9 -141°; C8-C9-C10-Cl11 -103° | 0.25